**Enthalpies of isomers (calculated, isolated molecules, 298.15 K)**

C5H12N2O3S2 (±0.02 eV):

| isomer | ΔH relative to the lowest isomer listed (eV) |
| --- | --- |
| CS(=O)(=O)CN1C[C@H](NO)CS1 | 2.871 |
| CSCNC(=O)[C@H](N)S(C)(=O)=O | 0.130 |
| CSCS(=O)(=O)NCNC(C)=O | 0.000 |

C9H12N2O5 (±0.03 eV):

| isomer | ΔH relative to the lowest isomer listed (eV) |
| --- | --- |
| COc1conc1OC[C@]1(/C=N/O)C[C@@H]1O | 2.742 |
| CCc1[nH]cc(C(=O)OCOC)c1[N+](=O)[O-] | 0.617 |
| N#C[C@H]1CCC[C@H](OC[N+](=O)[O-])[C@H]1C(=O)O | 0.000 |

C7H9FO3 (±0.02 eV):

| isomer | ΔH relative to the lowest isomer listed (eV) |
| --- | --- |
| C=C(CO/C=C\F)OC(C)=O | 2.002 |
| C=C[C@H](F)OC(=O)C[C@@H]1CO1 | 1.918 |
| C=C(F)CO/C=C\OC(C)=O | 1.863 |
| C=C[C@H](OC/C=C\F)C(=O)O | 1.733 |
| O=C1OC[C@H]([C@@H]2CO2)[C@H]1CF | 1.427 |
| O[C@@H](CF)[C@H](O)c1ccco1 | 1.267 |
| C=C[C@H](CF)OC(=O)CC=O | 1.225 |
| O[C@@H](Cc1ccco1)[C@H](O)F | 0.791 |
| CO[C@](O)(F)Cc1ccco1 | 0.777 |
| C=C[C@H](F)OC(=O)CC(C)=O | 0.699 |
| CC(=O)[C@H]1COC(=O)[C@@H]1CF | 0.182 |
| CC(=O)C[C@H]1C(=O)OC[C@H]1F | 0.000 |

C9H10ClN (±0.009 eV):

| isomer | ΔH relative to the lowest isomer listed (eV) |
| --- | --- |
| Cc1ccc([C@H]2C[N@@]2Cl)cc1 | 0.056 |
| Cc1ccc([C@H]2C[N@]2Cl)cc1 | 0.000 |

C5H11NOS (±0.008 eV):

| isomer | ΔH relative to the lowest isomer listed (eV) |
| --- | --- |
| CN(C)C/C(O)=C\S | 0.068 |
| CN(C)C/C(O)=C/S | 0.000 |

C10H18O2 (±0.01 eV):

| isomer | ΔH relative to the lowest isomer listed (eV) |
| --- | --- |
| C=C[C@H](O/C=C\OC)C(C)(C)C | 0.007 |
| C=C[C@H](O/C=C/OC)C(C)(C)C | 0.000 |